Tautomers (calculated, gas phase, 298.15 K, ±0.8 kcal/mol):

tautomer A: tautomer B, ΔH (A to B) (kcal/mol), ΔG (A to B) (kcal/mol)
[O-][N+](O)=C=Cc1cccc(-c2ccc(Cl)cc2)c1: O=[N+]([O-])C=Cc1cccc(-c2ccc(Cl)cc2)c1, -37.4, -36.9